**Reaction enthalpies from bond strengths, computed (gas phase, 298.15 K, bond dissociation enthalpies in kJ/mol, from a machine-learned potential, ±3 kJ/mol)**

COC(=O)C1CCCC(NC(C)=O)C1 + S (hydrogen sulfide) -> COC(=O)S + CC(=O)NC1CCCCC1 (acetamidocyclohexane); broken C-C in COC(=O)C1CCCC(NC(C)=O)C1 389.0, S-H in S (hydrogen sulfide) 380.5; formed C-S in COC(=O)S 331.8, C-H in CC(=O)NC1CCCCC1 (acetamidocyclohexane) 414.8; ΔH 769.5 - 746.6 = 22.9 kJ/mol